Conformers (computed, isolated molecules, atoms numbered as in the SMILES, hydrogens last, ±0.004 eV)

**COC(=O)[C@@H]1CCCCCS1**

conformer	shape	relative energy (eV)
1	C1-O2-C3-O4 -3°; O2-C3-C5-C6 55°	0.000
2	C1-O2-C3-O4 -2°; O2-C3-C5-C6 67°	0.008
3	C1-O2-C3-O4 2°; O2-C3-C5-C6 -137°	0.027
4	C1-O2-C3-O4 3°; O2-C3-C5-C6 -174°	0.041
5	C1-O2-C3-O4 -1°; O2-C3-C5-C6 -76°	0.087

**CC(=O)/C=C/C=C\C=C\S(C)(=O)=O**

conformer	shape	relative energy (eV)
1	C1-C2-C4-C5 -1°; C4-C5-C6-C7 179°; C6-C7-C8-C9 179°; C8-C9-S10-C11 -113°	0.000
2	C1-C2-C4-C5 179°; C4-C5-C6-C7 180°; C6-C7-C8-C9 179°; C8-C9-S10-C11 111°	0.029